Bond dissociation enthalpies, computed (isolated molecules, 298.15 K, ±0.4 kcal/mol):

C#CCC(N)F

{"bond": "C-C", "radicals_formed": "[C]#C + [CH2]C(N)F", "bond_dissociation_enthalpy_kcal_per_mol": 126.0}
{"bond": "C-C", "radicals_formed": "C#C[CH2] + N[CH]F", "bond_dissociation_enthalpy_kcal_per_mol": 80.7}
{"bond": "C-N", "radicals_formed": "C#CC[CH]F + [NH2] (amino radical)", "bond_dissociation_enthalpy_kcal_per_mol": 96.8}
{"bond": "C-F", "radicals_formed": "C#CC[CH]N + [F] (fluorine atom)", "bond_dissociation_enthalpy_kcal_per_mol": 114.9}
{"bond": "C-H", "radicals_formed": "[C]#CCC(N)F + [H] (hydrogen atom)", "bond_dissociation_enthalpy_kcal_per_mol": 133.4}
{"bond": "C-H", "radicals_formed": "C#C[CH]C(N)F + [H] (hydrogen atom)", "bond_dissociation_enthalpy_kcal_per_mol": 91.4}
{"bond": "C-H", "radicals_formed": "C#CC[C](N)F + [H] (hydrogen atom)", "bond_dissociation_enthalpy_kcal_per_mol": 98.3}
{"bond": "N-H", "radicals_formed": "C#CCC([NH])F + [H] (hydrogen atom)", "bond_dissociation_enthalpy_kcal_per_mol": 105.0}

C#CCCC(N)S(C)=O

{"bond": "C-C", "radicals_formed": "[C]#C + [CH2]CC(N)S(C)=O", "bond_dissociation_enthalpy_kcal_per_mol": 126.0}
{"bond": "C-C", "radicals_formed": "C#C[CH2] + [CH2]C(N)S(C)=O", "bond_dissociation_enthalpy_kcal_per_mol": 77.9}
{"bond": "C-C", "radicals_formed": "C#CC[CH2] + CS(=O)[CH]N", "bond_dissociation_enthalpy_kcal_per_mol": 83.4}
{"bond": "C-N", "radicals_formed": "C#CCC[CH]S(C)=O + [NH2] (amino radical)", "bond_dissociation_enthalpy_kcal_per_mol": 87.7}
{"bond": "C-S", "radicals_formed": "C#CCC[CH]N + C[S]=O", "bond_dissociation_enthalpy_kcal_per_mol": 50.2}
{"bond": "C-S", "radicals_formed": "C#CCCC(N)[S]=O + [CH3] (methyl radical)", "bond_dissociation_enthalpy_kcal_per_mol": 55.5}
{"bond": "C-H", "radicals_formed": "[C]#CCCC(N)S(C)=O + [H] (hydrogen atom)", "bond_dissociation_enthalpy_kcal_per_mol": 133.0}
{"bond": "C-H", "radicals_formed": "C#C[CH]CC(N)S(C)=O + [H] (hydrogen atom)", "bond_dissociation_enthalpy_kcal_per_mol": 90.5}
{"bond": "C-H", "radicals_formed": "C#CC[CH]C(N)S(C)=O + [H] (hydrogen atom)", "bond_dissociation_enthalpy_kcal_per_mol": 101.6}
{"bond": "C-H", "radicals_formed": "C#CCC[C](N)S(C)=O + [H] (hydrogen atom)", "bond_dissociation_enthalpy_kcal_per_mol": 92.2}
{"bond": "N-H", "radicals_formed": "C#CCCC([NH])S(C)=O + [H] (hydrogen atom)", "bond_dissociation_enthalpy_kcal_per_mol": 103.3}
{"bond": "C-H", "radicals_formed": "C#CCCC(N)S([CH2])=O + [H] (hydrogen atom)", "bond_dissociation_enthalpy_kcal_per_mol": 100.2}

C=C(C)CC(N)C(=O)O

{"bond": "C-C", "radicals_formed": "C=[C]CC(N)C(=O)O + [CH3] (methyl radical)", "bond_dissociation_enthalpy_kcal_per_mol": 100.1}
{"bond": "C-C", "radicals_formed": "C=[C]C + [CH2]C(N)C(=O)O", "bond_dissociation_enthalpy_kcal_per_mol": 100.3}
{"bond": "C-C", "radicals_formed": "[CH2]C(=C)C + N[CH]C(=O)O", "bond_dissociation_enthalpy_kcal_per_mol": 58.1}
{"bond": "C-N", "radicals_formed": "C=C(C)C[CH]C(=O)O + [NH2] (amino radical)", "bond_dissociation_enthalpy_kcal_per_mol": 81.9}
{"bond": "C-C", "radicals_formed": "C=C(C)C[CH]N + O=[C]O", "bond_dissociation_enthalpy_kcal_per_mol": 85.5}
{"bond": "C-O", "radicals_formed": "C=C(C)CC(N)[C]=O + [OH] (hydroxyl radical)", "bond_dissociation_enthalpy_kcal_per_mol": 109.6}
{"bond": "C-H", "radicals_formed": "[CH]=C(C)CC(N)C(=O)O + [H] (hydrogen atom)", "bond_dissociation_enthalpy_kcal_per_mol": 112.0}
{"bond": "C-H", "radicals_formed": "[CH2]C(=C)CC(N)C(=O)O + [H] (hydrogen atom)", "bond_dissociation_enthalpy_kcal_per_mol": 90.0}
{"bond": "C-H", "radicals_formed": "C=C(C)[CH]C(N)C(=O)O + [H] (hydrogen atom)", "bond_dissociation_enthalpy_kcal_per_mol": 90.1}
{"bond": "C-H", "radicals_formed": "C=C(C)C[C](N)C(=O)O + [H] (hydrogen atom)", "bond_dissociation_enthalpy_kcal_per_mol": 78.3}
{"bond": "N-H", "radicals_formed": "C=C(C)CC([NH])C(=O)O + [H] (hydrogen atom)", "bond_dissociation_enthalpy_kcal_per_mol": 102.8}
{"bond": "O-H", "radicals_formed": "C=C(C)CC(N)C([O])=O + [H] (hydrogen atom)", "bond_dissociation_enthalpy_kcal_per_mol": 110.6}

C=CC(C)N

{"bond": "C-C", "radicals_formed": "[CH]=C (vinyl radical) + C[CH]N", "bond_dissociation_enthalpy_kcal_per_mol": 93.4}
{"bond": "C-C", "radicals_formed": "C=C[CH]N + [CH3] (methyl radical)", "bond_dissociation_enthalpy_kcal_per_mol": 68.4}
{"bond": "C-N", "radicals_formed": "C=C[CH]C + [NH2] (amino radical)", "bond_dissociation_enthalpy_kcal_per_mol": 71.5}
{"bond": "C-H", "radicals_formed": "[CH]=CC(C)N + [H] (hydrogen atom)", "bond_dissociation_enthalpy_kcal_per_mol": 111.0}
{"bond": "C-H", "radicals_formed": "C=[C]C(C)N + [H] (hydrogen atom)", "bond_dissociation_enthalpy_kcal_per_mol": 107.9}
{"bond": "C-H", "radicals_formed": "C=C[C](C)N + [H] (hydrogen atom)", "bond_dissociation_enthalpy_kcal_per_mol": 76.3}
{"bond": "C-H", "radicals_formed": "[CH2]C(N)C=C + [H] (hydrogen atom)", "bond_dissociation_enthalpy_kcal_per_mol": 102.1}
{"bond": "N-H", "radicals_formed": "C=CC(C)[NH] + [H] (hydrogen atom)", "bond_dissociation_enthalpy_kcal_per_mol": 101.2}